Conformers, computed (isolated molecules, atoms numbered as in the SMILES, hydrogens last, machine-learned potential, ±0.1 kcal/mol):

**CC(C)OB(OCCO)[C@@]1(F)CCC[C@H](C(=O)O)[C@@H]1[N+](=O)[O-]**

conformer: shape | ΔE (kcal/mol)
- 1: C1-C2-O4-B5 157°; C2-O4-B5-O6 -6°; O4-B5-O6-C7 173°; B5-O6-C7-C8 -115°; O6-C7-C8-O9 67°; B5 on C10 axial; F11 on C10 equatorial; C16 on C15 equatorial; N20 on C19 axial | 0.00
- 2: C1-C2-O4-B5 84°; C2-O4-B5-O6 0°; O4-B5-O6-C7 180°; B5-O6-C7-C8 122°; O6-C7-C8-O9 59°; B5 on C10 axial; F11 on C10 equatorial; C16 on C15 equatorial; N20 on C19 axial | 1.86
- 3: C1-C2-O4-B5 -109°; C2-O4-B5-O6 170°; O4-B5-O6-C7 -12°; B5-O6-C7-C8 -100°; O6-C7-C8-O9 67°; B5 on C10 axial; F11 on C10 equatorial; C16 on C15 equatorial; N20 on C19 axial | 2.44
- 4: C1-C2-O4-B5 134°; C2-O4-B5-O6 179°; O4-B5-O6-C7 9°; B5-O6-C7-C8 78°; O6-C7-C8-O9 54°; B5 on C10 axial; F11 on C10 equatorial; C16 on C15 equatorial; N20 on C19 axial | 2.86
- 5: C1-C2-O4-B5 -156°; C2-O4-B5-O6 1°; O4-B5-O6-C7 -173°; B5-O6-C7-C8 -171°; O6-C7-C8-O9 -67°; B5 on C10 axial; F11 on C10 equatorial; C16 on C15 equatorial; N20 on C19 axial | 8.19

**CC(C)OB(OCCO)[C@@]1(F)CCC[C@H](C(=O)O)[C@H]1[N+](=O)[O-]**

- 1: C1-C2-O4-B5 141°; C2-O4-B5-O6 -165°; O4-B5-O6-C7 8°; B5-O6-C7-C8 102°; O6-C7-C8-O9 -71°; B5 on C10 axial; F11 on C10 equatorial; C16 on C15 equatorial; N20 on C19 equatorial; hydrogen bond O9-H···O21 2.09 Å | 0.00
- 2: C1-C2-O4-B5 -107°; C2-O4-B5-O6 -162°; O4-B5-O6-C7 5°; B5-O6-C7-C8 109°; O6-C7-C8-O9 -75°; hydrogen bond O9-H···O21 2.00 Å | 4.14
- 3: C1-C2-O4-B5 149°; C2-O4-B5-O6 7°; O4-B5-O6-C7 178°; B5-O6-C7-C8 106°; O6-C7-C8-O9 -75°; hydrogen bond O9-H···O22 2.07 Å | 4.85
- 4: C1-C2-O4-B5 61°; C2-O4-B5-O6 5°; O4-B5-O6-C7 -171°; B5-O6-C7-C8 -86°; O6-C7-C8-O9 -62°; B5 on C10 axial; F11 on C10 equatorial; C16 on C15 equatorial; N20 on C19 equatorial | 8.83
- 5: C1-C2-O4-B5 -99°; C2-O4-B5-O6 14°; O4-B5-O6-C7 -8°; B5-O6-C7-C8 -88°; O6-C7-C8-O9 178° | 10.98

**CC(C)OC#COc1ccccc1[C@@H](C)c1cc(N(C)C)n[nH]1**

- 1: C1-C2-O4-C5 -71°; C6-O7-C8-C9 59°; C12-C13-C14-C15 111°; C13-C14-C16-C17 59°; C17-C18-N19-C20 27° | 0.00
- 2: C1-C2-O4-C5 -65°; C6-O7-C8-C9 35°; C12-C13-C14-C15 111°; C13-C14-C16-C17 -154°; C17-C18-N19-C20 30° | 0.51
- 3: C1-C2-O4-C5 67°; C6-O7-C8-C9 34°; C12-C13-C14-C15 111°; C13-C14-C16-C17 55°; C17-C18-N19-C20 -164° | 1.04
- 4: C1-C2-O4-C5 -170°; C6-O7-C8-C9 -6°; C12-C13-C14-C15 -20°; C13-C14-C16-C17 157°; C17-C18-N19-C20 166° | 1.09
- 5: C1-C2-O4-C5 -67°; C6-O7-C8-C9 2°; C12-C13-C14-C15 -20°; C13-C14-C16-C17 161°; C17-C18-N19-C20 33° | 1.49

**CC(C)OC(=O)C1(S[C@@H](C(N)=O)c2nnnn2CN)CC1**

- 1: C1-C2-O4-C5 -158°; C2-O4-C5-O6 3°; O4-C5-C7-S8 -169°; C5-C7-S8-C9 -71°; C7-S8-C9-C10 132°; hydrogen bond N11-H···O6 1.98 Å | 0.00
- 2: C1-C2-O4-C5 -158°; C2-O4-C5-O6 0°; O4-C5-C7-S8 158°; C5-C7-S8-C9 64°; C7-S8-C9-C10 43°; hydrogen bond N11-H···O6 2.29 Å | 1.92
- 3: C1-C2-O4-C5 156°; C2-O4-C5-O6 -3°; O4-C5-C7-S8 -178°; C5-C7-S8-C9 84°; C7-S8-C9-C10 176° | 2.02
- 4: C1-C2-O4-C5 84°; C2-O4-C5-O6 -6°; O4-C5-C7-S8 -175°; C5-C7-S8-C9 73°; C7-S8-C9-C10 -111°; hydrogen bond N11-H···O6 1.90 Å | 2.78
- 5: C1-C2-O4-C5 147°; C2-O4-C5-O6 5°; O4-C5-C7-S8 172°; C5-C7-S8-C9 -78°; C7-S8-C9-C10 -95°; hydrogen bond N19-H···O6 2.26 Å | 4.33

**CC(C)OC(=O)C[C@@H](C)C1CCCC1**

- 1: C1-C2-O4-C5 80°; C2-O4-C5-O6 2°; O4-C5-C7-C8 -155°; C5-C7-C8-C9 65°; C7-C8-C10-C11 60° | 0.00
- 2: C1-C2-O4-C5 81°; C2-O4-C5-O6 2°; O4-C5-C7-C8 62°; C5-C7-C8-C9 55°; C7-C8-C10-C11 176° | 0.06
- 3: C1-C2-O4-C5 -155°; C2-O4-C5-O6 -2°; O4-C5-C7-C8 -94°; C5-C7-C8-C9 -64°; C7-C8-C10-C11 175° | 0.30
- 4: C1-C2-O4-C5 80°; C2-O4-C5-O6 2°; O4-C5-C7-C8 112°; C5-C7-C8-C9 174°; C7-C8-C10-C11 178° | 0.65
- 5: C1-C2-O4-C5 157°; C2-O4-C5-O6 -1°; O4-C5-C7-C8 175°; C5-C7-C8-C9 -64°; C7-C8-C10-C11 54° | 0.90

**CC(C)OC(=O)CSc1nc2ccc(NN)nc2cc1NOC#N**

- 1: C1-C2-O4-C5 81°; C2-O4-C5-O6 0°; O4-C5-C7-S8 -162°; C5-C7-S8-C9 59°; C7-S8-C9-N10 20° | 0.00
- 2: C1-C2-O4-C5 158°; C2-O4-C5-O6 -1°; O4-C5-C7-S8 -179°; C5-C7-S8-C9 175°; C7-S8-C9-N10 15° | 1.88
- 3: C1-C2-O4-C5 -157°; C2-O4-C5-O6 0°; O4-C5-C7-S8 7°; C5-C7-S8-C9 175°; C7-S8-C9-N10 13° | 2.45
- 4: C1-C2-O4-C5 80°; C2-O4-C5-O6 1°; O4-C5-C7-S8 117°; C5-C7-S8-C9 -173°; C7-S8-C9-N10 -16° | 2.99
- 5: C1-C2-O4-C5 -80°; C2-O4-C5-O6 -3°; O4-C5-C7-S8 -73°; C5-C7-S8-C9 170°; C7-S8-C9-N10 12° | 5.03